Calculated tautomers (gas phase, 298.15 K, ±0.6 kcal/mol)

tautomer A	tautomer B	ΔH (A to B) (kcal/mol)	ΔG (A to B) (kcal/mol)
C=C(O)CC(=COC)C1CC1	COC=C(CC(C)=O)C1CC1	-10.6	-11.6
COC=C(C=C(C)O)C1CC1	COC=C(CC(C)=O)C1CC1	-5.6	-6.5
O=[N+]([O-])c1ccc(N=C(S)NS)cc1	O=[N+]([O-])c1ccc(NC(=S)NS)cc1	-7.8	-7.3
O=[N+]([O-])c1ccc(NC(S)=NS)cc1	O=[N+]([O-])c1ccc(NC(=S)NS)cc1	-7.5	-7.1